Calculated acidities (isolated molecules, 298.15 K, from a machine-learned potential, ±0.02 eV)

**CN=C(CC1CO1)C(N)=O**

ion formed	atom	deprotonation enthalpy (eV)
CN=C(CC1CO1)C([NH-])=O	N	15.421

**CSC=CCC(N)=O**

ion formed	atom	deprotonation enthalpy (eV)
CSC=C[CH-]C(N)=O	C	15.326
CSC=CCC([NH-])=O	N	15.521

**c1cnc2cn[nH]c2c1**

ion formed	atom	deprotonation enthalpy (eV)
c1cnc2cn[n-]c2c1	N	14.873

**CN(CCO)C(=O)C[N+](=O)[O-]**

ion formed	atom	deprotonation enthalpy (eV)
CN(CCO)C(=O)[CH-][N+](=O)[O-]	C	14.429
CN(CC[O-])C(=O)C[N+](=O)[O-]	O	15.333

**C#CCC(=O)NCC=O**

ion formed	atom	deprotonation enthalpy (eV)
C#CCC(=O)[N-]CC=O	N	15.131
C#CCC(=O)N[CH-]C=O	C	15.148
C#C[CH-]C(=O)NCC=O	C	15.179
[C-]#CCC(=O)NCC=O	C	15.774

**SC1CCCCC1c1ccccc1**

ion formed	atom	deprotonation enthalpy (eV)
[S-]C1CCCCC1c1ccccc1	S	15.202